Conformers of CC(=O)[C@@H]1N[C@@H]1c1ccc(Cl)cc1, calculated (isolated molecules, atoms numbered as in the SMILES, hydrogens last, from a machine-learned potential, ±0.4 kJ/mol):

| conformer | shape | relative energy (kJ/mol) |
| --- | --- | --- |
| 1 | C1-C2-C4-N5 -178°; N5-C6-C7-C8 -1°; hydrogen bond N5-H···O3 2.28 Å | 0.00 |
| 2 | C1-C2-C4-N5 -176°; N5-C6-C7-C8 176°; hydrogen bond N5-H···O3 2.28 Å | 0.03 |
| 3 | C1-C2-C4-N5 4°; N5-C6-C7-C8 32° | 2.78 |
| 4 | C1-C2-C4-N5 172°; N5-C6-C7-C8 172° | 9.67 |
| 5 | C1-C2-C4-N5 4°; N5-C6-C7-C8 46° | 13.25 |